Calculated bond strengths of COc1ccc(CC(CO)CCl)cc1 (isolated molecules, 298.15 K, from a machine-learned potential, ±2 kJ/mol)

{"bond": "C-O", "radicals_formed": "[CH3] + [O]c1ccc(CC(CO)CCl)cc1", "bond_dissociation_enthalpy_kj_per_mol": 268.4}
{"bond": "C-O", "radicals_formed": "C[O] + OCC(CCl)Cc1cc[c]cc1", "bond_dissociation_enthalpy_kj_per_mol": 426.0}
{"bond": "C-C", "radicals_formed": "COc1cc[c]cc1 + [CH2]C(CO)CCl", "bond_dissociation_enthalpy_kj_per_mol": 440.0}
{"bond": "C-C", "radicals_formed": "[CH2]c1ccc(OC)cc1 + OC[CH]CCl", "bond_dissociation_enthalpy_kj_per_mol": 324.0}
{"bond": "C-C", "radicals_formed": "COc1ccc(C[CH]CCl)cc1 + [CH2]O", "bond_dissociation_enthalpy_kj_per_mol": 358.3}
{"bond": "C-O", "radicals_formed": "[CH2]C(CCl)Cc1ccc(OC)cc1 + [OH]", "bond_dissociation_enthalpy_kj_per_mol": 397.9}
{"bond": "C-C", "radicals_formed": "COc1ccc(C[CH]CO)cc1 + [CH2]Cl", "bond_dissociation_enthalpy_kj_per_mol": 374.4}
{"bond": "C-Cl", "radicals_formed": "[CH2]C(CO)Cc1ccc(OC)cc1 + [Cl]", "bond_dissociation_enthalpy_kj_per_mol": 358.7}
{"bond": "C-H", "radicals_formed": "[CH2]Oc1ccc(CC(CO)CCl)cc1 + [H]", "bond_dissociation_enthalpy_kj_per_mol": 408.5}
{"bond": "C-H", "radicals_formed": "COc1[c]cc(CC(CO)CCl)cc1 + [H]", "bond_dissociation_enthalpy_kj_per_mol": 470.7}
{"bond": "C-H", "radicals_formed": "COc1c[c]c(CC(CO)CCl)cc1 + [H]", "bond_dissociation_enthalpy_kj_per_mol": 469.9}
{"bond": "C-H", "radicals_formed": "COc1ccc([CH]C(CO)CCl)cc1 + [H]", "bond_dissociation_enthalpy_kj_per_mol": 371.3}
{"bond": "C-H", "radicals_formed": "COc1ccc(C[C](CO)CCl)cc1 + [H]", "bond_dissociation_enthalpy_kj_per_mol": 402.7}
{"bond": "C-H", "radicals_formed": "COc1ccc(CC([CH]O)CCl)cc1 + [H]", "bond_dissociation_enthalpy_kj_per_mol": 399.8}
{"bond": "O-H", "radicals_formed": "COc1ccc(CC(C[O])CCl)cc1 + [H]", "bond_dissociation_enthalpy_kj_per_mol": 439.4}
{"bond": "C-H", "radicals_formed": "COc1ccc(CC([CH]Cl)CO)cc1 + [H]", "bond_dissociation_enthalpy_kj_per_mol": 413.8}